Bond dissociation enthalpies (calculated, isolated molecules, 298.15 K, from a machine-learned potential, ±0.5 kcal/mol)

**O=P(O)(O)OCC(F)(F)F**

{"bond": "C-O", "radicals_formed": "[O]P(=O)(O)O + [CH2]C(F)(F)F", "bond_dissociation_enthalpy_kcal_per_mol": 91.1}
{"bond": "C-C", "radicals_formed": "[CH2]OP(=O)(O)O + F[C](F)F", "bond_dissociation_enthalpy_kcal_per_mol": 96.8}
{"bond": "C-H", "radicals_formed": "O=P(O)(O)O[CH]C(F)(F)F + hydrogen atom, [H]", "bond_dissociation_enthalpy_kcal_per_mol": 100.9}
{"bond": "O-P", "radicals_formed": "O=[P](O)O + [O]CC(F)(F)F", "bond_dissociation_enthalpy_kcal_per_mol": 112.1}
{"bond": "O-H", "radicals_formed": "[O]P(=O)(O)OCC(F)(F)F + hydrogen atom, [H]", "bond_dissociation_enthalpy_kcal_per_mol": 115.5}
{"bond": "O-P", "radicals_formed": "O=[P](O)OCC(F)(F)F + hydroxyl radical, [OH]", "bond_dissociation_enthalpy_kcal_per_mol": 123.6}
{"bond": "C-F", "radicals_formed": "O=P(O)(O)OC[C](F)F + fluorine atom, [F]", "bond_dissociation_enthalpy_kcal_per_mol": 126.8}

**C#CCN(C=O)CO**

{"bond": "C-N", "radicals_formed": "C#C[CH2] + O=C[N]CO", "bond_dissociation_enthalpy_kcal_per_mol": 80.4}
{"bond": "C-H", "radicals_formed": "C#C[CH]N(C=O)CO + hydrogen atom, [H]", "bond_dissociation_enthalpy_kcal_per_mol": 82.0}
{"bond": "C-O", "radicals_formed": "C#CCN([CH2])C=O + hydroxyl radical, [OH]", "bond_dissociation_enthalpy_kcal_per_mol": 92.0}
{"bond": "C-H", "radicals_formed": "C#CCN([C]=O)CO + hydrogen atom, [H]", "bond_dissociation_enthalpy_kcal_per_mol": 94.9}
{"bond": "C-N", "radicals_formed": "C#CC[N]CO + formyl radical, [CH]=O", "bond_dissociation_enthalpy_kcal_per_mol": 95.3}
{"bond": "C-N", "radicals_formed": "C#CC[N]C=O + [CH2]O", "bond_dissociation_enthalpy_kcal_per_mol": 95.6}
{"bond": "C-H", "radicals_formed": "C#CCN([CH]O)C=O + hydrogen atom, [H]", "bond_dissociation_enthalpy_kcal_per_mol": 96.3}
{"bond": "O-H", "radicals_formed": "C#CCN(C=O)C[O] + hydrogen atom, [H]", "bond_dissociation_enthalpy_kcal_per_mol": 106.6}
{"bond": "C-C", "radicals_formed": "[C]#C + [CH2]N(C=O)CO", "bond_dissociation_enthalpy_kcal_per_mol": 116.0}
{"bond": "C-H", "radicals_formed": "[C]#CCN(C=O)CO + hydrogen atom, [H]", "bond_dissociation_enthalpy_kcal_per_mol": 133.7}

**CC(=O)NC1CCC=C1N**

{"bond": "C-H", "radicals_formed": "CC(=O)N[C]1CCC=C1N + hydrogen atom, [H]", "bond_dissociation_enthalpy_kcal_per_mol": 83.7}
{"bond": "C-H", "radicals_formed": "CC(=O)NC1C[CH]C=C1N + hydrogen atom, [H]", "bond_dissociation_enthalpy_kcal_per_mol": 84.2}
{"bond": "C-N", "radicals_formed": "CC([NH])=O + NC1=CCC[CH]1", "bond_dissociation_enthalpy_kcal_per_mol": 84.7}
{"bond": "N-H", "radicals_formed": "CC(=O)NC1CCC=C1[NH] + hydrogen atom, [H]", "bond_dissociation_enthalpy_kcal_per_mol": 86.9}
{"bond": "C-C", "radicals_formed": "methyl radical, [CH3] + NC1=CCCC1N[C]=O", "bond_dissociation_enthalpy_kcal_per_mol": 89.2}
{"bond": "C-N", "radicals_formed": "acetyl radical, C[C]=O + [NH]C1CCC=C1N", "bond_dissociation_enthalpy_kcal_per_mol": 97.0}
{"bond": "C-H", "radicals_formed": "CC(=O)NC1[CH]CC=C1N + hydrogen atom, [H]", "bond_dissociation_enthalpy_kcal_per_mol": 97.4}
{"bond": "C-H", "radicals_formed": "[CH2]C(=O)NC1CCC=C1N + hydrogen atom, [H]", "bond_dissociation_enthalpy_kcal_per_mol": 98.9}
{"bond": "N-H", "radicals_formed": "CC(=O)[N]C1CCC=C1N + hydrogen atom, [H]", "bond_dissociation_enthalpy_kcal_per_mol": 106.5}
{"bond": "C-N", "radicals_formed": "CC(=O)NC1[C]=CCC1 + amino radical, [NH2]", "bond_dissociation_enthalpy_kcal_per_mol": 109.1}
{"bond": "C-H", "radicals_formed": "CC(=O)NC1CC[C]=C1N + hydrogen atom, [H]", "bond_dissociation_enthalpy_kcal_per_mol": 114.7}

**CN(C)C(CO)NC(=O)c1ccccc1**

{"bond": "C-N", "radicals_formed": "C[N]C + O=C(N[CH]CO)c1ccccc1", "bond_dissociation_enthalpy_kcal_per_mol": 75.8}
{"bond": "C-N", "radicals_formed": "methyl radical, [CH3] + C[N]C(CO)NC(=O)c1ccccc1", "bond_dissociation_enthalpy_kcal_per_mol": 79.9}
{"bond": "C-C", "radicals_formed": "CN(C)[CH]NC(=O)c1ccccc1 + [CH2]O", "bond_dissociation_enthalpy_kcal_per_mol": 81.8}
{"bond": "C-N", "radicals_formed": "CN(C)[CH]CO + [NH]C(=O)c1ccccc1", "bond_dissociation_enthalpy_kcal_per_mol": 90.3}
{"bond": "C-H", "radicals_formed": "CN(C)[C](CO)NC(=O)c1ccccc1 + hydrogen atom, [H]", "bond_dissociation_enthalpy_kcal_per_mol": 90.9}
{"bond": "C-H", "radicals_formed": "CN(C)C([CH]O)NC(=O)c1ccccc1 + hydrogen atom, [H]", "bond_dissociation_enthalpy_kcal_per_mol": 92.6}
{"bond": "C-H", "radicals_formed": "[CH2]N(C)C(CO)NC(=O)c1ccccc1 + hydrogen atom, [H]", "bond_dissociation_enthalpy_kcal_per_mol": 94.6}
{"bond": "C-O", "radicals_formed": "[CH2]C(NC(=O)c1ccccc1)N(C)C + hydroxyl radical, [OH]", "bond_dissociation_enthalpy_kcal_per_mol": 96.1}
{"bond": "C-N", "radicals_formed": "CN(C)C([NH])CO + O=[C]c1ccccc1", "bond_dissociation_enthalpy_kcal_per_mol": 96.9}
{"bond": "C-C", "radicals_formed": "CN(C)C(CO)N[C]=O + phenyl radical, [c]1ccccc1", "bond_dissociation_enthalpy_kcal_per_mol": 101.1}
{"bond": "O-H", "radicals_formed": "CN(C)C(C[O])NC(=O)c1ccccc1 + hydrogen atom, [H]", "bond_dissociation_enthalpy_kcal_per_mol": 105.4}
{"bond": "N-H", "radicals_formed": "CN(C)C(CO)[N]C(=O)c1ccccc1 + hydrogen atom, [H]", "bond_dissociation_enthalpy_kcal_per_mol": 106.2}
{"bond": "C-H", "radicals_formed": "CN(C)C(CO)NC(=O)c1[c]cccc1 + hydrogen atom, [H]", "bond_dissociation_enthalpy_kcal_per_mol": 110.5}
{"bond": "C-H", "radicals_formed": "CN(C)C(CO)NC(=O)c1c[c]ccc1 + hydrogen atom, [H]", "bond_dissociation_enthalpy_kcal_per_mol": 112.9}
{"bond": "C-H", "radicals_formed": "CN(C)C(CO)NC(=O)c1cc[c]cc1 + hydrogen atom, [H]", "bond_dissociation_enthalpy_kcal_per_mol": 112.9}

**CC(=O)Oc1cccc(NC(=O)CCl)c1**

{"bond": "C-O", "radicals_formed": "acetyl radical, C[C]=O + [O]c1cccc(NC(=O)CCl)c1", "bond_dissociation_enthalpy_kcal_per_mol": 76.6}
{"bond": "C-Cl", "radicals_formed": "[CH2]C(=O)Nc1cccc(OC(C)=O)c1 + chlorine atom, [Cl]", "bond_dissociation_enthalpy_kcal_per_mol": 79.7}
{"bond": "C-C", "radicals_formed": "CC(=O)Oc1cccc(N[C]=O)c1 + [CH2]Cl", "bond_dissociation_enthalpy_kcal_per_mol": 85.4}
{"bond": "C-N", "radicals_formed": "CC(=O)Oc1cccc([NH])c1 + O=[C]CCl", "bond_dissociation_enthalpy_kcal_per_mol": 85.7}
{"bond": "C-H", "radicals_formed": "CC(=O)Oc1cccc(NC(=O)[CH]Cl)c1 + hydrogen atom, [H]", "bond_dissociation_enthalpy_kcal_per_mol": 93.1}
{"bond": "C-C", "radicals_formed": "methyl radical, [CH3] + O=[C]Oc1cccc(NC(=O)CCl)c1", "bond_dissociation_enthalpy_kcal_per_mol": 93.2}
{"bond": "C-H", "radicals_formed": "[CH2]C(=O)Oc1cccc(NC(=O)CCl)c1 + hydrogen atom, [H]", "bond_dissociation_enthalpy_kcal_per_mol": 98.6}
{"bond": "N-H", "radicals_formed": "CC(=O)Oc1cccc([N]C(=O)CCl)c1 + hydrogen atom, [H]", "bond_dissociation_enthalpy_kcal_per_mol": 98.8}
{"bond": "C-O", "radicals_formed": "CC([O])=O + O=C(CCl)Nc1c[c]ccc1", "bond_dissociation_enthalpy_kcal_per_mol": 99.9}
{"bond": "C-H", "radicals_formed": "CC(=O)Oc1c[c]cc(NC(=O)CCl)c1 + hydrogen atom, [H]", "bond_dissociation_enthalpy_kcal_per_mol": 113.2}
{"bond": "C-N", "radicals_formed": "CC(=O)Oc1c[c]ccc1 + [NH]C(=O)CCl", "bond_dissociation_enthalpy_kcal_per_mol": 113.4}
{"bond": "C-H", "radicals_formed": "CC(=O)Oc1[c]c(NC(=O)CCl)ccc1 + hydrogen atom, [H]", "bond_dissociation_enthalpy_kcal_per_mol": 113.7}
{"bond": "C-H", "radicals_formed": "CC(=O)Oc1cc[c]c(NC(=O)CCl)c1 + hydrogen atom, [H]", "bond_dissociation_enthalpy_kcal_per_mol": 114.0}
{"bond": "C-H", "radicals_formed": "CC(=O)Oc1[c]ccc(NC(=O)CCl)c1 + hydrogen atom, [H]", "bond_dissociation_enthalpy_kcal_per_mol": 114.3}

**NCc1ccnc(Cl)n1**

{"bond": "C-H", "radicals_formed": "N[CH]c1ccnc(Cl)n1 + hydrogen atom, [H]", "bond_dissociation_enthalpy_kcal_per_mol": 74.4}
{"bond": "C-N", "radicals_formed": "amino radical, [NH2] + [CH2]c1ccnc(Cl)n1", "bond_dissociation_enthalpy_kcal_per_mol": 76.1}
{"bond": "C-Cl", "radicals_formed": "NCc1ccn[c]n1 + chlorine atom, [Cl]", "bond_dissociation_enthalpy_kcal_per_mol": 93.5}
{"bond": "C-C", "radicals_formed": "[CH2]N + Clc1n[c]ccn1", "bond_dissociation_enthalpy_kcal_per_mol": 93.7}
{"bond": "N-H", "radicals_formed": "[NH]Cc1ccnc(Cl)n1 + hydrogen atom, [H]", "bond_dissociation_enthalpy_kcal_per_mol": 99.8}
{"bond": "C-H", "radicals_formed": "NCc1c[c]nc(Cl)n1 + hydrogen atom, [H]", "bond_dissociation_enthalpy_kcal_per_mol": 107.6}
{"bond": "C-H", "radicals_formed": "NCc1[c]cnc(Cl)n1 + hydrogen atom, [H]", "bond_dissociation_enthalpy_kcal_per_mol": 115.5}

**CC(=O)Nc1cccc(S(C)=O)c1**

{"bond": "C-S", "radicals_formed": "CC(=O)Nc1cccc([S]=O)c1 + methyl radical, [CH3]", "bond_dissociation_enthalpy_kcal_per_mol": 51.5}
{"bond": "C-S", "radicals_formed": "CC(=O)Nc1c[c]ccc1 + C[S]=O", "bond_dissociation_enthalpy_kcal_per_mol": 66.6}
{"bond": "C-N", "radicals_formed": "acetyl radical, C[C]=O + CS(=O)c1cccc([NH])c1", "bond_dissociation_enthalpy_kcal_per_mol": 84.2}
{"bond": "C-C", "radicals_formed": "methyl radical, [CH3] + CS(=O)c1cccc(N[C]=O)c1", "bond_dissociation_enthalpy_kcal_per_mol": 88.4}
{"bond": "N-H", "radicals_formed": "CC(=O)[N]c1cccc(S(C)=O)c1 + hydrogen atom, [H]", "bond_dissociation_enthalpy_kcal_per_mol": 97.4}
{"bond": "C-H", "radicals_formed": "[CH2]C(=O)Nc1cccc(S(C)=O)c1 + hydrogen atom, [H]", "bond_dissociation_enthalpy_kcal_per_mol": 97.9}
{"bond": "C-H", "radicals_formed": "[CH2]S(=O)c1cccc(NC(C)=O)c1 + hydrogen atom, [H]", "bond_dissociation_enthalpy_kcal_per_mol": 102.4}
{"bond": "C-N", "radicals_formed": "CC([NH])=O + CS(=O)c1c[c]ccc1", "bond_dissociation_enthalpy_kcal_per_mol": 110.5}
{"bond": "C-H", "radicals_formed": "CC(=O)Nc1c[c]cc(S(C)=O)c1 + hydrogen atom, [H]", "bond_dissociation_enthalpy_kcal_per_mol": 112.7}
{"bond": "C-H", "radicals_formed": "CC(=O)Nc1[c]c(S(C)=O)ccc1 + hydrogen atom, [H]", "bond_dissociation_enthalpy_kcal_per_mol": 112.9}
{"bond": "C-H", "radicals_formed": "CC(=O)Nc1cc[c]c(S(C)=O)c1 + hydrogen atom, [H]", "bond_dissociation_enthalpy_kcal_per_mol": 113.5}
{"bond": "C-H", "radicals_formed": "CC(=O)Nc1[c]ccc(S(C)=O)c1 + hydrogen atom, [H]", "bond_dissociation_enthalpy_kcal_per_mol": 113.6}

**Clc1cccc(NCC2CC2)c1**

{"bond": "C-N", "radicals_formed": "[NH]c1cccc(Cl)c1 + [CH2]C1CC1", "bond_dissociation_enthalpy_kcal_per_mol": 72.2}
{"bond": "N-H", "radicals_formed": "Clc1cccc([N]CC2CC2)c1 + hydrogen atom, [H]", "bond_dissociation_enthalpy_kcal_per_mol": 89.5}
{"bond": "C-H", "radicals_formed": "Clc1cccc(N[CH]C2CC2)c1 + hydrogen atom, [H]", "bond_dissociation_enthalpy_kcal_per_mol": 90.6}
{"bond": "C-C", "radicals_formed": "[CH2]Nc1cccc(Cl)c1 + [CH]1CC1", "bond_dissociation_enthalpy_kcal_per_mol": 90.8}
{"bond": "C-Cl", "radicals_formed": "chlorine atom, [Cl] + [c]1cccc(NCC2CC2)c1", "bond_dissociation_enthalpy_kcal_per_mol": 97.2}
{"bond": "C-N", "radicals_formed": "Clc1c[c]ccc1 + [NH]CC1CC1", "bond_dissociation_enthalpy_kcal_per_mol": 101.6}
{"bond": "C-H", "radicals_formed": "Clc1cccc(NC[C]2CC2)c1 + hydrogen atom, [H]", "bond_dissociation_enthalpy_kcal_per_mol": 107.3}
{"bond": "C-H", "radicals_formed": "Clc1cccc(NCC2[CH]C2)c1 + hydrogen atom, [H]", "bond_dissociation_enthalpy_kcal_per_mol": 109.2}
{"bond": "C-H", "radicals_formed": "Clc1c[c]cc(NCC2CC2)c1 + hydrogen atom, [H]", "bond_dissociation_enthalpy_kcal_per_mol": 112.5}
{"bond": "C-H", "radicals_formed": "Clc1cc[c]c(NCC2CC2)c1 + hydrogen atom, [H]", "bond_dissociation_enthalpy_kcal_per_mol": 113.4}
{"bond": "C-H", "radicals_formed": "Clc1[c]c(NCC2CC2)ccc1 + hydrogen atom, [H]", "bond_dissociation_enthalpy_kcal_per_mol": 114.4}
{"bond": "C-H", "radicals_formed": "Clc1[c]ccc(NCC2CC2)c1 + hydrogen atom, [H]", "bond_dissociation_enthalpy_kcal_per_mol": 115.5}